Tautomers (calculated, isolated molecules, 298.15 K, ±1.6 kJ/mol):

tautomer A: tautomer B; ΔH (A to B) (kJ/mol); ΔG (A to B) (kJ/mol); B at equilibrium (%)
CCC=C(O)CC1CC1: CCCC(=O)CC1CC1; -44.6; -45.1; >99
CCCC(O)=CC1CC1: CCCC(=O)CC1CC1; -36.0; -37.4; >99
CCCC(O)=CC=O: CCCC(=O)CC=O; 17.4; 11.6; <1
CCCC(=O)C=CO: CCCC(=O)CC=O; 19.4; 12.7; <1
CCC=C(O)C=CO: CCCC(=O)CC=O; -49.5; -53.5; >99
CCC=C(O)CC=O: CCCC(=O)CC=O; -37.3; -39.8; >99
CCCC(O)=CCN: CCCC(=O)CCN; -31.8; -33.7; >99
CCC=C(O)CCN: CCCC(=O)CCN; -50.1; -48.4; >99
CCCC(O)=CN=[N+]=[N-]: CCCC(=O)CN=[N+]=[N-]; -20.5; -20.5; >99
CCC=C(O)CN=[N+]=[N-]: CCCC(=O)CN=[N+]=[N-]; -39.6; -38.7; >99
CCCC(O)=COC: CCCC(=O)COC; -31.1; -32.9; >99
CCC=C(O)COC: CCCC(=O)COC; -35.4; -38.6; >99
CCCC(O)=COC(C)=O: CCCC(=O)COC(C)=O; -38.7; -37.0; >99
C=C(O)OCC(O)=CCC: CCCC(=O)COC(C)=O; -152.5; -152.4; >99
C=C(O)OC=C(O)CCC: CCCC(=O)COC(C)=O; -144.3; -145.6; >99
CCC=C(O)COC(C)=O: CCCC(=O)COC(C)=O; -43.4; -44.4; >99